Conformers (computed, isolated molecules, atoms numbered as in the SMILES, hydrogens last, machine-learned potential, ±0.1 kcal/mol):

FCC[SiH2]c1ccc(Cl)cc1

conformer: shape | ΔE (kcal/mol)
1: F1-C2-C3-Si4 -179°; C2-C3-Si4-C5 -59°; C3-Si4-C5-C6 109° | 0.00
2: F1-C2-C3-Si4 180°; C2-C3-Si4-C5 180°; C3-Si4-C5-C6 89° | 0.37
3: F1-C2-C3-Si4 53°; C2-C3-Si4-C5 -88°; C3-Si4-C5-C6 72° | 0.37
4: F1-C2-C3-Si4 52°; C2-C3-Si4-C5 168°; C3-Si4-C5-C6 91° | 0.85
5: F1-C2-C3-Si4 58°; C2-C3-Si4-C5 -72°; C3-Si4-C5-C6 -29° | 1.40

C=C(C)/C=C\[C@@H]1C[C@H]1Cl

1: C1-C2-C4-C5 -41°; C4-C5-C6-C7 -166° | 0.00
2: C1-C2-C4-C5 -180°; C4-C5-C6-C7 -150° | 0.11
3: C1-C2-C4-C5 46°; C4-C5-C6-C7 -135° | 0.39
4: C1-C2-C4-C5 39°; C4-C5-C6-C7 118° | 1.46

OCc1conc1C(F)F

1: H11-O1-C2-C3 65°; O1-C2-C3-C4 101°; N6-C7-C8-F9 116° | 0.00
2: H11-O1-C2-C3 -178°; O1-C2-C3-C4 1°; N6-C7-C8-F9 122° | 0.48
3: H11-O1-C2-C3 -63°; O1-C2-C3-C4 120°; N6-C7-C8-F9 9° | 2.63

O=S(=O)(Nc1ccccc1)C1CCCCC1

1: O1-S2-N4-C5 -62°; S2-N4-C5-C6 -132°; O1-S2-C11-C12 175°; S2 on C11 equatorial | 0.00
2: O1-S2-N4-C5 -23°; S2-N4-C5-C6 90°; O1-S2-C11-C12 176°; S2 on C11 equatorial | 2.62
3: O1-S2-N4-C5 -17°; S2-N4-C5-C6 103°; O1-S2-C11-C12 176°; S2 on C11 equatorial | 2.65
4: O1-S2-N4-C5 -169°; S2-N4-C5-C6 130°; O1-S2-C11-C12 -69° | 5.66